Computed proton affinities (isolated molecules, 298.15 K, ±0.02 eV):

**CN(C)c1ccc2c(F)c[nH]c2c1**

ion formed,atom,proton affinity (eV)
C[NH+](C)c1ccc2c(F)c[nH]c2c1,N,9.890

**CSCC(=O)c1cccc(O)c1**

ion formed,atom,proton affinity (eV)
C[SH+]CC(=O)c1cccc(O)c1,S,8.930
CSCC(=[OH+])c1cccc(O)c1,O,8.925
CSCC(=O)c1cccc([OH2+])c1,O,7.671

**O=C(O)CC=Cc1cccc(S)c1**

ion formed,atom,proton affinity (eV)
OC(=[OH+])CC=Cc1cccc(S)c1,O,8.574
O=C(O)CC=Cc1cccc([SH2+])c1,S,8.309

**O=Cn1nncc1Cl**

ion formed,atom,proton affinity (eV)
O=Cn1n[nH+]cc1Cl,N,8.832
O=Cn1[nH+]ncc1Cl,N,8.458
[OH+]=Cn1nncc1Cl,O,7.869

**NC(=O)CC(=O)C=CCCc1ccccc1**

ion formed,atom,proton affinity (eV)
NC(=O)CC(=[OH+])C=CCCc1ccccc1,O,9.556
NC(=[OH+])CC(=O)C=CCCc1ccccc1,O,9.501

**C=Cc1cc([N+](=O)[O-])no1**

ion formed,atom,proton affinity (eV)
C=Cc1cc([N+](=O)[O-])[nH+]o1,N,8.390

**C#Cc1cc(C(N)=O)ccn1**

ion formed,atom,proton affinity (eV)
C#Cc1cc(C(N)=O)cc[nH+]1,N,9.548
C#Cc1cc(C(N)=[OH+])ccn1,O,8.863